Conformers of C(=N/c1ccnnc1)/[C@@]12CCCC[C@@H]1CC[C@H]1CCNCC[C@@H]12 (computed, isolated molecules, atoms numbered as in the SMILES, hydrogens last, ±0.1 kcal/mol)

| conformer | shape | ΔE (kcal/mol) |
| --- | --- | --- |
| 1 | C1-N2-C3-C4 101°; N2-C1-C9-C10 -167°; C1 on C9 axial; C23 on C9 equatorial; C15 on C14 axial; C1 on C9 equatorial; C10 on C9 axial; C13 on C14 equatorial; C18 on C17 equatorial; C22 on C23 equatorial | 0.00 |
| 2 | C1-N2-C3-C4 99°; N2-C1-C9-C10 -170°; C1 on C9 axial; C23 on C9 equatorial; C15 on C14 axial; C1 on C9 equatorial; C10 on C9 axial; C13 on C14 equatorial; C18 on C17 equatorial; C22 on C23 equatorial | 0.01 |
| 3 | C1-N2-C3-C4 -89°; N2-C1-C9-C10 -169°; C1 on C9 axial; C23 on C9 equatorial; C15 on C14 axial; C1 on C9 equatorial; C10 on C9 axial; C13 on C14 equatorial; C18 on C17 equatorial; C22 on C23 equatorial | 0.12 |
| 4 | C1-N2-C3-C4 -93°; N2-C1-C9-C10 -171°; C1 on C9 axial; C23 on C9 equatorial; C15 on C14 axial; C1 on C9 equatorial; C10 on C9 axial; C13 on C14 equatorial; C18 on C17 equatorial; C22 on C23 equatorial | 0.12 |
| 5 | C1-N2-C3-C4 107°; N2-C1-C9-C10 -163°; C1 on C9 axial; C23 on C9 equatorial; C15 on C14 axial; C1 on C9 equatorial; C10 on C9 axial; C13 on C14 equatorial; C18 on C17 equatorial; C22 on C23 equatorial | 1.23 |